## Calculated conformers (isolated molecules, atoms numbered as in the SMILES, hydrogens last, from a machine-learned potential, ±0.1 kcal/mol)

### CN(Cc1ccco1)[N+](=O)[O-]

conformer: shape, ΔE (kcal/mol)
1: C1-N2-C3-C4 66°; N2-C3-C4-C5 90°; C1-N2-N9-O10 -163°, 0.00
2: C1-N2-C3-C4 52°; N2-C3-C4-C5 -115°; C1-N2-N9-O10 -167°, 1.26
3: C1-N2-C3-C4 -53°; N2-C3-C4-C5 117°; C1-N2-N9-O10 20°, 1.85
4: C1-N2-C3-C4 -77°; N2-C3-C4-C5 -23°; C1-N2-N9-O10 -166°, 2.52

### OCC(=S)C1CCC1

1: H9-O1-C2-C3 -7°; O1-C2-C3-S4 5°; C2-C3-C5-C6 -170°, 0.00
2: H9-O1-C2-C3 -8°; O1-C2-C3-S4 6°; C2-C3-C5-C6 92°, 0.61
3: H9-O1-C2-C3 -67°; O1-C2-C3-S4 109°; C2-C3-C5-C6 173°, 4.53
4: H9-O1-C2-C3 68°; O1-C2-C3-S4 -104°; C2-C3-C5-C6 -72°, 4.59
5: H9-O1-C2-C3 63°; O1-C2-C3-S4 -92°; C2-C3-C5-C6 66°, 5.07

### CC(=O)N[C@@H](Cl)CN

1: C1-C2-N4-C5 -173°; C2-N4-C5-Cl6 82°; N4-C5-C7-N8 -53°; C5-C7-N8-H16 169°, 0.00
2: C1-C2-N4-C5 13°; C2-N4-C5-Cl6 75°; N4-C5-C7-N8 -53°; C5-C7-N8-H16 -74°, 1.78
3: C1-C2-N4-C5 -174°; C2-N4-C5-Cl6 90°; N4-C5-C7-N8 179°; C5-C7-N8-H16 58°, 2.51
4: C1-C2-N4-C5 15°; C2-N4-C5-Cl6 75°; N4-C5-C7-N8 179°; C5-C7-N8-H16 -62°, 3.77
5: C1-C2-N4-C5 174°; C2-N4-C5-Cl6 88°; N4-C5-C7-N8 53°; C5-C7-N8-H16 69°, 3.97

### c1ccc(Oc2ccn[nH]2)cc1

1: C3-C4-O5-C6 115°; C4-O5-C6-C7 -9°, 0.00
2: C3-C4-O5-C6 80°; C4-O5-C6-C7 -175°, 1.44

### CSc1ccc(NC(=O)Nc2cc3ccccc3c(N)n2)cc1

1: C1-S2-C3-C4 180°; C5-C6-N7-C8 174°; C6-N7-C8-O9 -1°; N7-C8-N10-C11 0°; C8-N10-C11-C12 176°; hydrogen bond N7-H···N21 1.88 Å, 0.00
2: C1-S2-C3-C4 93°; C5-C6-N7-C8 -3°; C6-N7-C8-O9 2°; N7-C8-N10-C11 5°; C8-N10-C11-C12 173°; hydrogen bond N7-H···N21 1.88 Å, 0.31
3: C1-S2-C3-C4 -109°; C5-C6-N7-C8 -4°; C6-N7-C8-O9 0°; N7-C8-N10-C11 -1°; C8-N10-C11-C12 179°; hydrogen bond N7-H···N21 1.88 Å, 0.41
4: C1-S2-C3-C4 2°; C5-C6-N7-C8 -157°; C6-N7-C8-O9 -3°; N7-C8-N10-C11 178°; C8-N10-C11-C12 7°, 3.15
5: C1-S2-C3-C4 74°; C5-C6-N7-C8 -19°; C6-N7-C8-O9 3°; N7-C8-N10-C11 177°; C8-N10-C11-C12 -1°, 3.25

### CC/C(=C\c1cocn1)c1c[nH]nn1

1: C1-C2-C3-C4 -93°; C3-C4-C5-C6 -174°; C2-C3-C10-C11 3°, 0.00
2: C1-C2-C3-C4 89°; C3-C4-C5-C6 -14°; C2-C3-C10-C11 -171°, 0.78
3: C1-C2-C3-C4 99°; C3-C4-C5-C6 171°; C2-C3-C10-C11 158°, 1.36
4: C1-C2-C3-C4 93°; C3-C4-C5-C6 -19°; C2-C3-C10-C11 -3°, 1.41